Acidities (calculated, gas phase, 298.15 K, ±2 kJ/mol):

**NC(=O)N1CCOC(Cc2ccccc2)C1**

ion formed: atom, deprotonation enthalpy (kJ/mol)
- [NH-]C(=O)N1CCOC(Cc2ccccc2)C1: N, 1484.0

**NC(=O)N1CCOC(F)C1**

- [NH-]C(=O)N1CCOC(F)C1: N, 1478.7

**NC(=O)N1CCOC(S)C1**

- NC(=O)N1CCOC([S-])C1: S, 1426.1
- [NH-]C(=O)N1CCOC(S)C1: N, 1463.0